Isomers (computed, isolated molecules, 298.15 K):

C9H7NO5 (±1 kJ/mol):

{"isomer": "O=C(O)[C@@H]1O[C@H]1c1ccc([N+](=O)[O-])cc1", "delta_h_relative_to_the_lowest_isomer_listed_kj_per_mol": 0}
{"isomer": "O=C(O)[C@@H]1O[C@@H]1c1ccc([N+](=O)[O-])cc1", "delta_h_relative_to_the_lowest_isomer_listed_kj_per_mol": 6}

C9H10 (±0.8 kJ/mol):

{"isomer": "C#C/C=C\\[C@@H]1C[C@H]1C=C", "delta_h_relative_to_the_lowest_isomer_listed_kj_per_mol": 0}
{"isomer": "C#C/C=C\\[C@@H]1C[C@@H]1C=C", "delta_h_relative_to_the_lowest_isomer_listed_kj_per_mol": 1}
{"isomer": "C#C/C=C/[C@@H]1C[C@@H]1C=C", "delta_h_relative_to_the_lowest_isomer_listed_kj_per_mol": 3}
{"isomer": "C#C/C=C/[C@@H]1C[C@H]1C=C", "delta_h_relative_to_the_lowest_isomer_listed_kj_per_mol": 7}

C19H30N2 (±1.3 kJ/mol):

{"isomer": "CC[C@@]12CC[C@H](CN)[C@@H]1CCN[C@@H]2CCc1ccccc1", "delta_h_relative_to_the_lowest_isomer_listed_kj_per_mol": 0}
{"isomer": "CC[C@@]12CC[C@@H](CN)[C@@H]1CCN[C@@H]2CCc1ccccc1", "delta_h_relative_to_the_lowest_isomer_listed_kj_per_mol": 1}
{"isomer": "CC[C@@]12CC[C@@H](CN)[C@@H]1CCN[C@H]2CCc1ccccc1", "delta_h_relative_to_the_lowest_isomer_listed_kj_per_mol": 8}
{"isomer": "CC[C@@]12CC[C@@H](CN)[C@H]1CCN[C@@H]2CCc1ccccc1", "delta_h_relative_to_the_lowest_isomer_listed_kj_per_mol": 25}

C7H10ClNO (±0.8 kJ/mol):

{"isomer": "CC(=O)N/C=C(\\Cl)C1CC1", "delta_h_relative_to_the_lowest_isomer_listed_kj_per_mol": 0}
{"isomer": "CC(=O)N/C=C(/Cl)C1CC1", "delta_h_relative_to_the_lowest_isomer_listed_kj_per_mol": 14}

C7H13NO3 (±0.9 kJ/mol):

{"isomer": "CC(C)[C@@H]1CO[C@@H]([N+](=O)[O-])C1", "delta_h_relative_to_the_lowest_isomer_listed_kj_per_mol": 0}
{"isomer": "CC(C)[C@@H]1CO[C@H]([N+](=O)[O-])C1", "delta_h_relative_to_the_lowest_isomer_listed_kj_per_mol": 3}

C10H12O3 (±2 kJ/mol):

{"isomer": "CCc1cccc(CO)c1C(=O)O", "delta_h_relative_to_the_lowest_isomer_listed_kj_per_mol": 0}
{"isomer": "Cc1ccc(C(=O)OCCO)cc1", "delta_h_relative_to_the_lowest_isomer_listed_kj_per_mol": 23}
{"isomer": "CCc1ccc(OC)c(C(=O)O)c1", "delta_h_relative_to_the_lowest_isomer_listed_kj_per_mol": 26}
{"isomer": "COc1c(C)cccc1OC(C)=O", "delta_h_relative_to_the_lowest_isomer_listed_kj_per_mol": 71}
{"isomer": "COc1cccc(OCCC=O)c1", "delta_h_relative_to_the_lowest_isomer_listed_kj_per_mol": 160}

C8H12Cl2 (±1.9 kJ/mol):

{"isomer": "ClC[C@@H]1CCC=C[C@H]1CCl", "delta_h_relative_to_the_lowest_isomer_listed_kj_per_mol": 0}
{"isomer": "C=C[C@@H](CCl)C[C@@H](Cl)C=C", "delta_h_relative_to_the_lowest_isomer_listed_kj_per_mol": 86}

C6H5N5S (±2 kJ/mol):

{"isomer": "N#Cc1nnc2c(n1)CSCN2", "delta_h_relative_to_the_lowest_isomer_listed_kj_per_mol": 0}
{"isomer": "C(=N\\c1ccsc1)/n1cnnn1", "delta_h_relative_to_the_lowest_isomer_listed_kj_per_mol": 63}